## Acidities (computed, gas phase, 298.15 K, from a machine-learned potential, ±0.4 kcal/mol)

### C#CCOC(=O)CC=O

ion formed	atom	deprotonation enthalpy (kcal/mol)
C#CCOC(=O)[CH-]C=O	C	334.6
[C-]#CCOC(=O)CC=O	C	366.4

### CS(=O)C1C=C1

ion formed	atom	deprotonation enthalpy (kcal/mol)
[CH2-]S(=O)C1C=C1	C	377.3
CS(=O)[C-]1C=C1	C	386.7